# Computed enthalpies of isomers (isolated molecules, 298.15 K)

## C6H11NOS (±0.4 kcal/mol)

isomer: enthalpy above the lowest of these (kcal/mol)
- NC(=O)[C@H]1CCCCS1: 0.0
- CC(=O)N[C@H]1CCSC1: 4.9
- C1CN[C@H]2OCS[C@H]2C1: 27.0
- C1CS[C@H]2OCN[C@H]2C1: 32.2
- C1CO[C@H]2SCN[C@H]2C1: 32.3
- C1C[C@H]2OCSC[C@H]2N1: 32.5
- C/C(=N\O)[C@H]1CCSC1: 50.3
- O/N=C/[C@H]1CCCCS1: 53.4

## C5H6N2 (±0.3 kcal/mol)

- N#CC/C=C/C=N: 0.0
- C/N=C/C=C\C#N: 2.8
- C/C=C/C=N/C#N: 3.0
- C=C/C=N/CC#N: 7.0
- C#C/N=C/C=C\N: 29.8
- C#C/C=C\C=N\N: 47.4

## C10H19F3N2O3S (±0.3 kcal/mol)

- CC[C@H]1[C@H](S(N)(=O)=O)C[C@H](OC)CCN1C(F)(F)F: 0.0
- CC[C@H]1[C@@H](S(N)(=O)=O)C[C@H](OC)CCN1C(F)(F)F: 0.4
- CC[C@H]1[C@H](S(N)(=O)=O)C[C@@H](OC)CCN1C(F)(F)F: 1.8
- CC[C@H]1[C@@H](S(N)(=O)=O)C[C@@H](OC)CCN1C(F)(F)F: 1.8

## C12H14FNS (±0.2 kcal/mol)

- C=C[C@H](S/C=C\CF)c1ccc(N)cc1: 0.0
- C=C[C@H](S/C=C/CF)c1ccc(N)cc1: 0.5

## C14H23NOS (±0.3 kcal/mol)

- O=C[C@H]1NC[C@H]2CCCC[C@@H]2[C@@H]2CCCS[C@@H]21: 0.0
- O=C[C@H]1NC[C@H]2CCCC[C@@H]2[C@H]2CCCS[C@@H]21: 4.4
- O=C[C@H]1NC[C@H]2CCCC[C@H]2[C@@H]2CCCS[C@H]21: 5.4
- O=C[C@H]1NC[C@H]2CCCC[C@H]2[C@@H]2CCCS[C@@H]21: 6.5

## C6H9NO4 (±0.2 kcal/mol)

- CC[C@H]1C[C@H]([N+](=O)[O-])C(=O)O1: 0.0
- CC[C@H]1C[C@@H]([N+](=O)[O-])C(=O)O1: 0.1

## C8H9N5O2 (±0.7 kcal/mol)

- CNc1cnc2nc(OCO)ncc2n1: 0.0
- Cc1c[nH]c(NC(=O)c2nc(C)no2)n1: 4.4

## C10H12ClN (±0.5 kcal/mol)

- CCC(=N)Cc1ccc(Cl)cc1: 0.0
- C/N=C(\Cl)CCc1ccccc1: 2.2
- CCC/N=C/c1ccc(Cl)cc1: 4.8
- C/N=C(\CCl)c1ccc(C)cc1: 7.5
- NCC/C=C/c1cccc(Cl)c1: 8.4
- ClC/C=N/CCc1ccccc1: 9.1
- N[C@H]1CC[C@@H]1c1ccc(Cl)cc1: 12.0
- CN(C)/C=C/c1ccc(Cl)cc1: 14.3
- ClCNc1cccc(C2CC2)c1: 15.2
- CN(C)c1cccc(/C=C/Cl)c1: 18.3
- Cl[C@H](CC1CC1)c1ccncc1: 18.5
- ClN1CC[C@H](c2ccccc2)C1: 23.4